Computed conformers (gas phase, atoms numbered as in the SMILES, hydrogens last, machine-learned potential, ±0.4 kJ/mol):

COC(=O)CSSCc1ccc(F)cc1

conformer	shape	relative energy (kJ/mol)
1	C1-O2-C3-O4 2°; O2-C3-C5-S6 91°; C3-C5-S6-S7 92°; C5-S6-S7-C8 -84°; S6-S7-C8-C9 -51°	0.00
2	C1-O2-C3-O4 -2°; O2-C3-C5-S6 -66°; C3-C5-S6-S7 -48°; C5-S6-S7-C8 -87°; S6-S7-C8-C9 56°	0.13
3	C1-O2-C3-O4 -1°; O2-C3-C5-S6 171°; C3-C5-S6-S7 -74°; C5-S6-S7-C8 94°; S6-S7-C8-C9 59°	1.30
4	C1-O2-C3-O4 2°; O2-C3-C5-S6 85°; C3-C5-S6-S7 72°; C5-S6-S7-C8 -91°; S6-S7-C8-C9 166°	2.64
5	C1-O2-C3-O4 -1°; O2-C3-C5-S6 82°; C3-C5-S6-S7 74°; C5-S6-S7-C8 -89°; S6-S7-C8-C9 -58°	2.96

COCCSSC

conformer	shape	relative energy (kJ/mol)
1	C1-O2-C3-C4 177°; O2-C3-C4-S5 -179°; C3-C4-S5-S6 71°; C4-S5-S6-C7 86°	0.00
2	C1-O2-C3-C4 -179°; O2-C3-C4-S5 -61°; C3-C4-S5-S6 -56°; C4-S5-S6-C7 94°	1.67
3	C1-O2-C3-C4 -176°; O2-C3-C4-S5 -176°; C3-C4-S5-S6 -67°; C4-S5-S6-C7 95°	1.88
4	C1-O2-C3-C4 62°; O2-C3-C4-S5 51°; C3-C4-S5-S6 55°; C4-S5-S6-C7 -94°	2.58
5	C1-O2-C3-C4 -175°; O2-C3-C4-S5 70°; C3-C4-S5-S6 72°; C4-S5-S6-C7 84°	2.83

COCCSSCB(O)O

conformer	shape	relative energy (kJ/mol)
1	C1-O2-C3-C4 178°; O2-C3-C4-S5 -60°; C3-C4-S5-S6 -57°; C4-S5-S6-C7 89°; S5-S6-C7-B8 135°	0.00
2	C1-O2-C3-C4 82°; O2-C3-C4-S5 -179°; C3-C4-S5-S6 71°; C4-S5-S6-C7 99°; S5-S6-C7-B8 -60°	3.49
3	C1-O2-C3-C4 -177°; O2-C3-C4-S5 61°; C3-C4-S5-S6 162°; C4-S5-S6-C7 -83°; S5-S6-C7-B8 163°	7.58
4	C1-O2-C3-C4 179°; O2-C3-C4-S5 -179°; C3-C4-S5-S6 180°; C4-S5-S6-C7 -84°; S5-S6-C7-B8 -177°	15.75